# Conformers, computed (isolated molecules, atoms numbered as in the SMILES, hydrogens last, from a machine-learned potential, ±0.1 kcal/mol)

## Clc1cnoc1/N=C\c1ncno1

| conformer | shape | relative energy (kcal/mol) |
| --- | --- | --- |
| 1 | O5-C6-N7-C8 -47°; N7-C8-C9-N10 165° | 0.00 |
| 2 | O5-C6-N7-C8 -53°; N7-C8-C9-N10 -19° | 0.12 |

## CC(=O)Oc1cccc2cc[nH]c12

| conformer | shape | relative energy (kcal/mol) |
| --- | --- | --- |
| 1 | C1-C2-O4-C5 -175°; C2-O4-C5-C6 139°; hydrogen bond N12-H···O3 2.07 Å | 0.00 |
| 2 | C1-C2-O4-C5 -179°; C2-O4-C5-C6 52° | 1.40 |
| 3 | C1-C2-O4-C5 -4°; C2-O4-C5-C6 93° | 3.52 |

## c1nc(Cc2ccc3c(c2)CCCC3)n[nH]1

| conformer | shape | relative energy (kcal/mol) |
| --- | --- | --- |
| 1 | N2-C3-C4-C5 74°; C3-C4-C5-C6 108° | 0.00 |
| 2 | N2-C3-C4-C5 74°; C3-C4-C5-C6 92° | 0.02 |
| 3 | N2-C3-C4-C5 75°; C3-C4-C5-C6 116° | 0.03 |
| 4 | N2-C3-C4-C5 -78°; C3-C4-C5-C6 -83° | 0.04 |
| 5 | N2-C3-C4-C5 -76°; C3-C4-C5-C6 88° | 0.08 |

## C#Cc1cccc(CNC2(/C=C/[N+](=O)[O-])CCCCC2)c1

| conformer | shape | relative energy (kcal/mol) |
| --- | --- | --- |
| 1 | C6-C7-C8-N9 -121°; C7-C8-N9-C10 168°; C8-N9-C10-C11 -68°; N9-C10-C11-C12 -11°; C11-C12-N13-O14 0°; N9 on C10 axial; C11 on C10 equatorial | 0.00 |
| 2 | C6-C7-C8-N9 -115°; C7-C8-N9-C10 174°; C8-N9-C10-C11 -63°; N9-C10-C11-C12 -115°; C11-C12-N13-O14 1°; N9 on C10 axial; C11 on C10 equatorial | 0.68 |
| 3 | C6-C7-C8-N9 -97°; C7-C8-N9-C10 -176°; C8-N9-C10-C11 78°; N9-C10-C11-C12 19°; C11-C12-N13-O14 -1°; N9 on C10 equatorial; C11 on C10 axial | 0.94 |
| 4 | C6-C7-C8-N9 40°; C7-C8-N9-C10 -176°; C8-N9-C10-C11 72°; N9-C10-C11-C12 -115°; C11-C12-N13-O14 -179°; N9 on C10 equatorial; C11 on C10 axial | 1.12 |
| 5 | C6-C7-C8-N9 -114°; C7-C8-N9-C10 165°; C8-N9-C10-C11 -66°; N9-C10-C11-C12 -13°; C11-C12-N13-O14 2°; N9 on C10 equatorial; C11 on C10 axial | 1.25 |

## C#Cc1cccc(CNC2(/C=C\[N+](=O)[O-])CCCCC2)c1

| conformer | shape | relative energy (kcal/mol) |
| --- | --- | --- |
| 1 | C6-C7-C8-N9 -99°; C7-C8-N9-C10 173°; C8-N9-C10-C11 -54°; N9-C10-C11-C12 -32°; C11-C12-N13-O14 -40°; N9 on C10 axial; C11 on C10 equatorial; hydrogen bond N9-H···O14 2.12 Å | 0.00 |
| 2 | C6-C7-C8-N9 -46°; C7-C8-N9-C10 174°; C8-N9-C10-C11 47°; N9-C10-C11-C12 40°; C11-C12-N13-O14 -154°; N9 on C10 equatorial; C11 on C10 axial; hydrogen bond N9-H···O15 2.14 Å | 1.50 |
| 3 | C6-C7-C8-N9 -63°; C7-C8-N9-C10 -178°; C8-N9-C10-C11 59°; N9-C10-C11-C12 -102°; C11-C12-N13-O14 -127°; N9 on C10 equatorial; C11 on C10 axial | 3.12 |
| 4 | C6-C7-C8-N9 70°; C7-C8-N9-C10 174°; C8-N9-C10-C11 -61°; N9-C10-C11-C12 108°; C11-C12-N13-O14 -75°; N9 on C10 axial; C11 on C10 equatorial | 3.15 |
| 5 | C6-C7-C8-N9 -118°; C7-C8-N9-C10 171°; C8-N9-C10-C11 -63°; N9-C10-C11-C12 167°; C11-C12-N13-O14 35°; N9 on C10 axial; C11 on C10 equatorial | 3.33 |

## CS[C@](O)(Cc1ncc2ccc(C(F)(F)F)cc2c1Cl)C(F)(F)F

| conformer | shape | relative energy (kcal/mol) |
| --- | --- | --- |
| 1 | C1-S2-C3-O4 -44°; S2-C3-O4-H28 -84°; S2-C3-C5-C6 60°; C3-C5-C6-N7 53°; C11-C12-C13-F14 -60°; hydrogen bond O4-H···N7 1.88 Å | 0.00 |
| 2 | C1-S2-C3-O4 -43°; S2-C3-O4-H28 -86°; S2-C3-C5-C6 61°; C3-C5-C6-N7 56°; C11-C12-C13-F14 -58°; hydrogen bond O4-H···N7 1.88 Å | 0.00 |
| 3 | C1-S2-C3-O4 -40°; S2-C3-O4-H28 -145°; S2-C3-C5-C6 180°; C3-C5-C6-N7 -56°; C11-C12-C13-F14 -65°; hydrogen bond O4-H···N7 1.89 Å | 1.53 |